Isomers, computed (isolated molecules, 298.15 K, ±1.2 kJ/mol)

C12H11NO4S

isomer: enthalpy above the lowest of these (kJ/mol)
CS(=O)(=O)/C=C/C(=O)OCc1ccc(C#N)cc1: 0.0
CS(=O)(=O)/C=C\C(=O)OCc1ccc(C#N)cc1: 12.4

C7H11FO3

CCCC(=O)OC(=O)CCF: 0.0
CC(=O)C[C@H](CF)OC(C)=O: 9.6
CC(=O)O[C@H](CCF)C(C)=O: 13.2
CC(=O)C[C@H](C)OC(=O)CF: 27.6
CC(=O)C[C@H](O)C(=O)CCF: 54.1
CC(=O)[C@H](O)CC(=O)CCF: 55.3
CC(=O)CC(=O)C[C@H](O)CF: 59.6
O=C(/C=C(\O)CCO)CCF: 65.6
O=C(CCF)C(=O)CCCO: 92.2
COCCC(=O)/C=C(\O)CF: 119.3
O=C(/C=C/[C@H](O)CCO)CF: 141.9
COC[C@H](O)/C=C/C(=O)CF: 188.0

C13H13NO2

C=C(C)[C@H]1C(=O)NC(=O)[C@@H]1c1ccccc1: 0.0
C=C(C)[C@H]1C(=O)NC(=O)[C@H]1c1ccccc1: 8.4